# Bonds broken and formed (calculated, gas phase, 298.15 K, bond dissociation enthalpies in kJ/mol, from a machine-learned potential, ±3 kJ/mol)

N#CCNC(=O)OCCc1ccccc1 + N (ammonia) -> Nc1ccccc1 (aniline) + CCOC(=O)NCC#N; broken C-C in N#CCNC(=O)OCCc1ccccc1 439.8, N-H in N (ammonia) 448.6; formed C-N in Nc1ccccc1 (aniline) 434.9, C-H in CCOC(=O)NCC#N 430.7; ΔH 888.4 - 865.6 = 22.8 kJ/mol